Proton affinities (calculated, gas phase, 298.15 K, machine-learned potential, ±2 kJ/mol)

CC(C)(C)c1c[nH]c(S(C)(=O)=O)n1:

ion formed: atom, proton affinity (kJ/mol)
CC(C)(C)c1c[nH]c(S(C)(=O)=O)[nH+]1: N, 927.4
CC(C)(C)c1c[nH]c(S(C)(=O)=[OH+])n1: O, 824.8

COC(=O)C1CC(=O)N(SC)C1:

COC(=O)C1CC(=[OH+])N(SC)C1: O, 911.4
COC(=O)C1CC(=O)N([SH+]C)C1: S, 849.3
COC(=[OH+])C1CC(=O)N(SC)C1: O, 835.9
C[OH+]C(=O)C1CC(=O)N(SC)C1: O, 723.4

NCCC(=O)NCc1ccccc1:

[NH3+]CCC(=O)NCc1ccccc1: N, 971.0
NCCC(=[OH+])NCc1ccccc1: O, 966.2

Nc1cccc(NC(=O)CF)c1:

[NH3+]c1cccc(NC(=O)CF)c1: N, 887.4
Nc1cccc(NC(=[OH+])CF)c1: O, 883.6

COCC(=O)Nc1cccc(C(C)(C)C)c1:

COCC(=[OH+])Nc1cccc(C(C)(C)C)c1: O, 902.2

CC(C)CC(C)CN(C)C:

CC(C)CC(C)C[NH+](C)C: N, 973.1

COC(=O)c1occc1Cl:

COC(=[OH+])c1occc1Cl: O, 855.3
C[OH+]C(=O)c1occc1Cl: O, 761.7